Calculated reaction enthalpies from bond strengths (isolated molecules, 298.15 K, bond dissociation enthalpies in kcal/mol, ±0.5 kcal/mol):

CCS(=O)(=O)O + chloromethane (CCl) → CCCS(=O)(=O)O + hydrogen chloride (Cl)
Broken: C-H in CCS(=O)(=O)O 102.2, C-Cl in chloromethane (CCl) 83.6
Formed: C-C in CCCS(=O)(=O)O 90.1, H-Cl in hydrogen chloride (Cl) 103.0
ΔH = 185.8 - 193.1 = -7.3 kcal/mol

CCc1coc(Cl)n1 + hydrogen sulfide (S) → CCS + Clc1ncco1
Broken: C-C in CCc1coc(Cl)n1 111.4, S-H in hydrogen sulfide (S) 90.9
Formed: C-S in CCS 74.3, C-H in Clc1ncco1 119.5
ΔH = 202.3 - 193.8 = 8.5 kcal/mol

O=[N+]([O-])CN=CCBr + hydrogen bromide (Br) → BrCBr + C=NC[N+](=O)[O-]
Broken: C-C in O=[N+]([O-])CN=CCBr 90.5, Br-H in hydrogen bromide (Br) 87.2
Formed: C-Br in BrCBr 65.5, C-H in C=NC[N+](=O)[O-] 98.4
ΔH = 177.7 - 163.9 = 13.8 kcal/mol

C#CC=CCNC(C)=O + water (O) → methanol (CO) + C#CC=CCNC=O
Broken: C-C in C#CC=CCNC(C)=O 88.5, O-H in water (O) 118.6
Formed: C-O in methanol (CO) 91.8, C-H in C#CC=CCNC=O 93.7
ΔH = 207.1 - 185.5 = 21.6 kcal/mol

CPC(C)(C)C + methane (C) → CPC + isobutane (CC(C)C)
Broken: P-C in CPC(C)(C)C 67.3, C-H in methane (C) 104.7
Formed: P-C in CPC 72.9, C-H in isobutane (CC(C)C) 96.8
ΔH = 172.0 - 169.7 = 2.3 kcal/mol